Calculated positions (Å) and forces (eV/Å, ±0.009), distorted molecules. Atoms in the order of the SMILES, hydrogens last

**OC(O)(F)Cc1ccc(C(F)(F)F)cc1**

Energy above the relaxed shape: 0.494 eV

atom x y z Fx Fy Fz
O1 -0.406 2.072 2.121 -0.507 -0.726 0.399
C2 -0.892 0.823 2.547 0.646 1.632 1.389
O3 -1.717 1.058 3.629 -0.024 0.213 -0.271
F4 0.191 0.089 3.010 0.163 0.014 -0.221
C5 -1.570 0.011 1.492 -0.447 0.414 -0.116
C6 -0.673 -0.254 0.321 -1.465 2.382 -1.782
C7 -0.780 0.670 -0.797 3.184 -3.943 0.696
C8 0.073 0.475 -1.891 -1.037 0.336 1.334
C9 0.947 -0.584 -1.899 1.219 -1.338 -0.018
C10 1.903 -0.757 -3.044 -1.286 -0.581 -1.319
F11 1.329 -0.308 -4.204 0.329 -0.513 0.603
F12 3.011 -0.074 -2.918 0.903 0.284 0.339
F13 2.230 -2.066 -3.237 -0.149 1.009 0.120
C14 1.032 -1.508 -0.860 -2.452 2.384 0.838
C15 0.179 -1.315 0.251 1.093 -0.366 -0.781
H16 0.253 1.915 1.448 0.284 -0.060 -0.295
H17 -1.358 1.780 4.187 -0.041 -0.680 -0.790
H18 -2.501 0.543 1.218 0.541 -0.351 -0.004
H19 -1.815 -0.904 1.977 -0.451 -0.806 0.310
H20 -1.411 1.454 -0.763 -2.063 2.394 0.141
H21 0.045 1.155 -2.699 -0.004 0.503 -0.772
H22 1.675 -2.306 -0.856 1.476 -1.675 -0.257
H23 0.227 -1.975 1.083 0.086 -0.526 0.455

**N#CC1CCN([N+](=O)[O-])CC1**

Energy above the relaxed shape: 1.926 eV

atom x y z Fx Fy Fz
N1 2.747 1.366 -1.255 5.989 8.447 -5.421
C2 2.216 0.582 -0.739 -7.748 -9.699 5.776
C3 1.287 -0.500 -0.102 5.996 -0.005 2.048
C4 0.833 0.014 1.255 0.924 3.692 -1.198
C5 -0.192 1.125 0.904 -1.286 -0.231 1.313
N6 -1.241 0.552 -0.025 -0.699 1.896 4.057
N7 -2.177 -0.358 0.639 4.399 6.197 4.104
O8 -2.705 -1.038 -0.088 -4.207 -5.267 -3.630
O9 -2.331 -0.160 1.859 -0.098 -0.789 -1.289
C10 -0.756 0.082 -1.232 0.200 1.154 -2.893
C11 0.253 -0.997 -0.971 -0.050 -0.448 -4.505
H12 2.055 -1.315 0.124 -1.009 0.673 -0.438
H13 0.346 -0.728 1.778 -1.034 -1.613 1.203
H14 1.641 0.488 1.916 -0.855 -0.945 -1.165
H15 -0.645 1.453 1.881 -0.026 -0.251 -1.326
H16 0.187 2.039 0.412 0.197 -0.747 0.081
H17 -0.339 1.021 -1.790 -0.254 -1.749 1.040
H18 -1.599 -0.212 -1.871 0.364 -0.231 0.216
H19 0.715 -1.284 -1.982 -0.482 0.309 1.327
H20 -0.214 -1.904 -0.649 -0.320 -0.391 0.701

**N#Cc1ccc([C@@H](Br)C[SiH3])cc1**

Energy above the relaxed shape: 0.435 eV

atom x y z Fx Fy Fz
N1 1.336 2.377 -4.419 0.038 -0.060 -0.045
C2 0.966 1.743 -3.523 -0.305 0.037 0.500
C3 0.497 0.995 -2.375 2.078 -1.152 -1.055
C4 -0.758 1.106 -1.907 -3.410 2.376 0.251
C5 -1.227 0.359 -0.805 0.276 0.485 -0.971
C6 -0.402 -0.581 -0.257 1.565 -0.541 0.863
C7 -0.830 -1.344 0.971 -1.215 -0.065 -1.006
Br8 -0.938 -3.279 0.495 0.053 0.291 0.132
C9 -0.043 -1.141 2.211 2.500 0.048 -1.259
Si10 0.059 0.647 2.729 0.664 1.088 -0.374
C11 0.930 -0.742 -0.752 -0.855 -0.645 0.081
C12 1.351 -0.011 -1.837 -0.744 0.464 0.645
H13 -1.466 1.919 -2.340 1.384 -1.592 0.691
H14 -2.217 0.551 -0.427 -0.128 -0.113 0.057
H15 -1.863 -1.069 1.140 -0.308 -0.200 0.107
H16 0.997 -1.522 1.974 -0.840 0.481 0.568
H17 -0.407 -1.735 2.998 -0.576 -0.759 1.023
H18 0.677 0.754 4.066 -0.045 -0.097 -0.012
H19 0.912 1.509 1.771 -0.652 -0.706 0.583
H20 -1.307 1.210 2.788 0.002 -0.002 -0.036
H21 1.547 -1.552 -0.327 -0.266 0.618 -0.288
H22 2.317 -0.183 -2.230 0.787 0.042 -0.453

**C#CCC/C(=N/CC=O)OC**

Energy above the relaxed shape: 0.482 eV

atom x y z Fx Fy Fz
C1 0.071 3.047 -3.448 2.312 -5.208 9.575
C2 0.347 2.449 -2.338 -1.406 3.127 -5.757
C3 0.628 1.751 -1.085 -0.007 -0.004 -0.016
C4 -0.420 0.679 -0.808 -0.056 0.006 -0.016
C5 -0.161 -0.055 0.473 -0.018 -0.023 -0.005
N6 0.834 0.227 1.204 0.010 -0.003 0.026
C7 1.028 -0.595 2.373 0.009 0.013 -0.022
C8 1.467 -2.005 2.055 0.007 -0.020 -0.036
O9 1.521 -2.484 0.951 -0.007 0.018 0.031
O10 -1.061 -0.996 0.862 0.010 0.010 0.004
C11 -1.895 -1.598 -0.121 -0.005 0.040 -0.008
H12 -0.127 3.506 -4.287 -0.886 2.073 -3.782
H13 1.615 1.293 -1.125 0.015 -0.001 -0.012
H14 0.655 2.462 -0.261 -0.005 0.022 0.007
H15 -0.440 -0.030 -1.637 0.000 -0.001 0.005
H16 -1.414 1.132 -0.767 0.027 -0.013 -0.004
H17 0.128 -0.688 2.992 -0.006 0.002 0.005
H18 1.801 -0.153 3.004 -0.001 0.001 -0.004
H19 1.748 -2.599 2.943 0.002 -0.001 0.007
H20 -1.295 -2.120 -0.863 0.007 -0.007 -0.013
H21 -2.539 -0.866 -0.607 0.011 -0.015 0.003
H22 -2.508 -2.314 0.414 -0.012 -0.014 0.011